Vibrations, computed (isolated molecules, harmonic)

C[C@H]1CCCO[C@@H]1OC[C@@H]1CCC[C@@H](C)O[C@H]2NC[C@H](Cl)CS[C@@H]12, C18H32ClNO3S:

Vibrational wavenumbers, cm⁻¹: 18, 21, 26, 48, 61, 74, 81, 103, 131, 136, 160, 180, 192, 202, 214, 224, 231, 240, 244, 277, 291, 298, 304, 330, 342, 363, 369, 372, 384, 408, 440, 449, 482, 504, 516, 530, 562, 582, 583, 644, 666, 685, 713, 744, 750, 765, 784, 801, 838, 867, 877, 886, 890, 900, 908, 914, 936, 954, 970, 978, 987, 996, 1008, 1015, 1023, 1047, 1051, 1064, 1066, 1087, 1091, 1107, 1110, 1115, 1138, 1141, 1155, 1164, 1168, 1180, 1190, 1191, 1202, 1220, 1234, 1238, 1241, 1246, 1250, 1278, 1285, 1292, 1307, 1315, 1318, 1322, 1337, 1344, 1348, 1361, 1363, 1364, 1371, 1383, 1386, 1393, 1396, 1398, 1403, 1406, 1412, 1415, 1417, 1426, 1430, 1438, 1458, 1481, 1484, 1489, 1494, 1494, 1497, 1504, 1505, 1508, 1510, 1518, 1520, 1529, 2987, 3013, 3016, 3020, 3024, 3035, 3036, 3038, 3040, 3043, 3045, 3046, 3055, 3056, 3056, 3060, 3063, 3067, 3076, 3080, 3081, 3094, 3096, 3097, 3110, 3110, 3111, 3120, 3125, 3127, 3137, 3579
Zero-point energy: 13.496 eV
Entropy at 298.15 K (vibrations below 60 cm^-1 counted as 60): 683.3 J/(mol K)
Rotational constants (GHz): 0.258, 0.127, 0.094

C[C@H]1CCC[C@H](Cc2[nH]nc(/N=N/c3ccccc3)c2S)C1, C17H22N4S:

Vibrational wavenumbers, cm⁻¹: 17, 24, 27, 40, 68, 84, 94, 129, 130, 180, 202, 212, 233, 238, 251, 278, 306, 312, 325, 351, 374, 397, 414, 430, 437, 453, 478, 487, 523, 553, 574, 610, 621, 628, 680, 698, 723, 749, 783, 787, 818, 833, 856, 857, 872, 876, 910, 923, 936, 944, 964, 989, 993, 994, 1010, 1016, 1017, 1041, 1064, 1084, 1092, 1097, 1117, 1133, 1137, 1160, 1173, 1174, 1175, 1211, 1221, 1237, 1243, 1290, 1293, 1303, 1320, 1334, 1340, 1342, 1346, 1372, 1376, 1385, 1390, 1404, 1408, 1413, 1428, 1439, 1483, 1484, 1487, 1490, 1497, 1504, 1505, 1507, 1508, 1515, 1528, 1604, 1636, 1645, 2670, 3001, 3003, 3011, 3020, 3023, 3026, 3026, 3028, 3062, 3062, 3067, 3077, 3093, 3098, 3108, 3184, 3191, 3200, 3210, 3222, 3663
Zero-point energy: 10.023 eV
Entropy at 298.15 K (vibrations below 60 cm^-1 counted as 60): 615.4 J/(mol K)
Rotational constants (GHz): 0.630, 0.110, 0.099

C[C@H]1CCC[C@@H](Cc2[nH]nc(/N=N/c3ccccc3)c2S)C1, C17H22N4S:

Vibrational wavenumbers, cm⁻¹: 15, 22, 28, 45, 64, 78, 88, 136, 154, 164, 182, 205, 233, 236, 258, 275, 290, 311, 318, 348, 390, 401, 412, 414, 432, 446, 483, 502, 525, 550, 553, 606, 611, 628, 668, 698, 719, 749, 784, 793, 812, 843, 856, 863, 877, 904, 918, 923, 940, 944, 958, 985, 994, 999, 1010, 1017, 1029, 1041, 1070, 1086, 1095, 1097, 1108, 1125, 1148, 1169, 1173, 1174, 1181, 1218, 1228, 1243, 1250, 1280, 1298, 1306, 1318, 1329, 1336, 1342, 1345, 1358, 1381, 1386, 1395, 1399, 1411, 1415, 1428, 1439, 1482, 1483, 1484, 1489, 1495, 1504, 1506, 1506, 1508, 1515, 1528, 1599, 1636, 1645, 2675, 2992, 2998, 3005, 3008, 3012, 3020, 3026, 3027, 3053, 3058, 3067, 3076, 3077, 3101, 3107, 3183, 3191, 3199, 3210, 3221, 3663
Zero-point energy: 10.018 eV
Entropy at 298.15 K (vibrations below 60 cm^-1 counted as 60): 618.0 J/(mol K)
Rotational constants (GHz): 0.539, 0.110, 0.103

C[C@H]1CCC[C@H](Cl)[C@@H]1CSc1cccc2cnccc12, C17H20ClNS:

Vibrational wavenumbers, cm⁻¹: 18, 33, 40, 65, 98, 127, 133, 153, 172, 211, 219, 229, 244, 253, 294, 353, 374, 382, 410, 413, 422, 455, 479, 485, 513, 544, 560, 572, 590, 654, 698, 700, 765, 772, 805, 808, 822, 845, 852, 856, 871, 891, 916, 932, 955, 957, 980, 993, 1001, 1006, 1026, 1053, 1065, 1076, 1080, 1093, 1114, 1127, 1157, 1158, 1176, 1195, 1207, 1232, 1238, 1240, 1258, 1283, 1289, 1298, 1320, 1332, 1342, 1347, 1371, 1382, 1391, 1392, 1399, 1399, 1410, 1416, 1447, 1480, 1483, 1486, 1491, 1502, 1504, 1515, 1523, 1610, 1619, 1660, 2983, 3003, 3021, 3026, 3032, 3044, 3063, 3070, 3091, 3096, 3101, 3106, 3118, 3131, 3145, 3180, 3187, 3192, 3206, 3206
Zero-point energy: 9.119 eV
Entropy at 298.15 K (vibrations below 60 cm^-1 counted as 60): 570.6 J/(mol K)
Rotational constants (GHz): 0.552, 0.164, 0.144

C[C@H]1CCC[C@@H](Cl)[C@H]1CSc1cccc2cnccc12, C17H20ClNS:

Vibrational wavenumbers, cm⁻¹: 19, 32, 40, 76, 90, 129, 164, 176, 188, 212, 233, 240, 254, 290, 305, 319, 347, 350, 392, 415, 420, 424, 480, 513, 514, 535, 558, 562, 574, 654, 698, 756, 770, 772, 785, 808, 816, 842, 851, 853, 884, 897, 915, 932, 956, 959, 990, 992, 997, 998, 1006, 1006, 1052, 1060, 1078, 1108, 1116, 1144, 1153, 1158, 1192, 1213, 1217, 1232, 1237, 1239, 1267, 1276, 1282, 1288, 1315, 1340, 1343, 1349, 1358, 1380, 1382, 1392, 1398, 1410, 1412, 1420, 1447, 1466, 1486, 1492, 1495, 1497, 1506, 1509, 1523, 1611, 1619, 1661, 2996, 3022, 3026, 3034, 3041, 3044, 3062, 3072, 3073, 3085, 3102, 3106, 3114, 3117, 3145, 3179, 3184, 3188, 3205, 3206
Zero-point energy: 9.120 eV
Entropy at 298.15 K (vibrations below 60 cm^-1 counted as 60): 564.8 J/(mol K)
Rotational constants (GHz): 0.503, 0.206, 0.185

C[C@H]1CCC[C@@H](Cl)[C@@H]1CSc1cccc2cnccc12, C17H20ClNS:

Vibrational wavenumbers, cm⁻¹: 19, 39, 46, 63, 87, 124, 147, 164, 178, 204, 219, 236, 269, 291, 336, 349, 370, 387, 396, 413, 421, 428, 448, 480, 512, 514, 556, 562, 600, 654, 675, 699, 759, 772, 807, 812, 823, 846, 851, 855, 871, 876, 926, 933, 944, 957, 987, 992, 998, 1005, 1022, 1053, 1058, 1064, 1080, 1105, 1112, 1145, 1149, 1157, 1193, 1195, 1229, 1231, 1238, 1251, 1256, 1263, 1287, 1300, 1312, 1335, 1336, 1342, 1374, 1379, 1382, 1390, 1393, 1400, 1410, 1414, 1447, 1465, 1486, 1488, 1494, 1501, 1505, 1514, 1522, 1609, 1619, 1659, 2990, 3007, 3022, 3025, 3031, 3038, 3070, 3080, 3083, 3084, 3100, 3102, 3121, 3137, 3146, 3180, 3185, 3188, 3204, 3207
Zero-point energy: 9.117 eV
Entropy at 298.15 K (vibrations below 60 cm^-1 counted as 60): 568.8 J/(mol K)
Rotational constants (GHz): 0.543, 0.176, 0.157